# Geometry and vibrations (computed, isolated molecules, Å, at the energy minimum)

## C=C(C)CBCC, C6H13B

Vibrational wavenumbers, cm⁻¹: 48, 83, 128, 164, 207, 222, 270, 334, 421, 434, 502, 608, 705, 768, 802, 865, 897, 911, 973, 982, 998, 1016, 1056, 1068, 1082, 1134, 1146, 1211, 1261, 1300, 1357, 1411, 1414, 1441, 1449, 1482, 1488, 1501, 1509, 1514, 1678, 2576, 2966, 3032, 3034, 3053, 3072, 3097, 3104, 3111, 3127, 3136, 3144, 3234
Zero-point energy: 4.806 eV
Entropy at 298.15 K (vibrations below 60 cm^-1 counted as 60): 390.0 J/(mol K)
Rotational constants (GHz): 4.534, 1.429, 1.311

20
C=C(C)CBCC
H 0.8708 -1.6346 0.8130
H 2.1602 0.4473 0.4719
H 1.5606 1.1362 -2.4674
C -1.0385 -0.7239 0.7916
H 3.1491 0.6976 -1.8403
C 1.6265 1.0026 -0.3031
H 0.1479 0.5033 2.1286
H -3.1016 -0.7341 1.3331
H -0.5103 -2.6607 0.1339
H 1.9149 2.0541 -0.1466
H 1.8460 -0.4870 -1.8614
H -2.7186 -1.7696 -0.0531
H -2.7731 -0.0081 -0.2316
C -0.1763 -1.7238 0.5581
H -1.4135 1.2150 1.6340
C 2.0772 0.5655 -1.6963
B 0.0823 1.0160 -0.0559
C -2.4895 -0.8242 0.4343
C -0.5638 0.6168 1.3137
H -0.6503 1.3115 -0.9567

## CC(C)(C)[C@]12CN[C@H](/N=N/[C@H]3CN[C@]4(F)C[C@H]34)C[C@@H]1NCN2, C15H27FN6

Vibrational wavenumbers, cm⁻¹: 6, 29, 45, 59, 64, 76, 133, 157, 181, 188, 211, 226, 247, 268, 284, 298, 320, 338, 358, 367, 374, 381, 393, 403, 408, 422, 444, 456, 473, 479, 520, 550, 569, 590, 610, 627, 668, 694, 709, 717, 782, 798, 829, 835, 854, 883, 899, 915, 925, 944, 944, 954, 959, 982, 990, 996, 1012, 1018, 1027, 1030, 1046, 1052, 1054, 1062, 1075, 1093, 1103, 1105, 1116, 1140, 1161, 1166, 1186, 1193, 1214, 1218, 1241, 1246, 1251, 1255, 1258, 1269, 1291, 1299, 1316, 1327, 1331, 1338, 1362, 1377, 1380, 1389, 1395, 1403, 1407, 1410, 1425, 1432, 1454, 1459, 1482, 1485, 1488, 1492, 1497, 1499, 1504, 1510, 1515, 1519, 1524, 1529, 1540, 1602, 2933, 2946, 2956, 3025, 3034, 3039, 3044, 3045, 3050, 3067, 3085, 3086, 3092, 3101, 3114, 3117, 3123, 3128, 3132, 3146, 3152, 3209, 3234, 3528, 3534, 3563, 3566
Zero-point energy: 11.745 eV
Entropy at 298.15 K (vibrations below 60 cm^-1 counted as 60): 613.3 J/(mol K)
Rotational constants (GHz): 0.771, 0.106, 0.102

49
CC(C)(C)[C@]12CN[C@H](/N=N/[C@H]3CN[C@]4(F)C[C@H]34)C[C@@H]1NCN2
H 0.7504 2.5058 -5.7773
H 1.2045 -1.2832 -0.2309
H -1.3758 1.3087 0.4615
H -0.6582 -2.0197 -0.4199
C 0.0322 4.1908 -4.5290
C -1.8741 -2.8413 2.6968
C -1.3988 2.7990 -3.3293
H 1.0154 -3.4830 0.9420
H 1.6883 3.7496 -3.0776
H -2.1393 2.0259 -3.5214
H -1.7697 -3.2896 0.0841
H -1.9823 -0.0677 2.2500
C 1.4751 -0.4273 0.3836
H 1.4688 0.2855 2.3418
H 0.0564 -0.4829 4.2537
N -0.8002 0.4983 0.6477
H -2.6041 -2.0391 2.8111
N 2.2897 -1.5513 2.5492
C 0.2372 -3.6241 1.6942
H -1.6910 3.3425 -2.4294
H 2.3183 -2.4568 2.1040
C -0.0662 -1.1302 2.3211
C -0.9247 0.1081 2.0556
N 0.2199 -1.3485 3.7572
H -0.3195 -4.5180 1.4095
H 2.4914 -0.1261 0.1283
C 1.0677 3.3661 -5.2036
H 2.1360 -1.0043 4.5794
C 0.5278 0.7400 0.1145
H 0.1615 1.2731 -3.6177
H 1.8025 -2.7045 4.2375
H -0.5883 0.9010 2.7417
C 1.6658 -1.6877 3.8714
H -1.4984 -3.0969 3.6831
H 0.6971 -3.8249 2.6614
C -1.3627 -2.3128 0.3533
N 0.2678 2.0684 -1.6811
H -2.1759 -1.5921 0.3373
C 1.3430 -0.6950 1.8582
N -1.3103 3.7360 -4.4577
H 1.9453 3.8806 -5.5657
N 0.3359 0.8779 -1.3431
C -0.7345 -2.4399 1.7487
H -1.6147 3.3167 -5.3233
F 0.1871 5.5436 -4.5423
C 0.9009 3.3306 -3.6847
H 0.9797 1.6690 0.4919
H -2.3973 -3.7024 2.2784
C 0.0198 2.2321 -3.1141

## COC/C=C(/c1ccc(Cl)cc1)C1CC1, C13H15ClO

Vibrational wavenumbers, cm⁻¹: 34, 48, 50, 64, 86, 102, 147, 184, 195, 233, 268, 296, 304, 336, 382, 401, 416, 491, 502, 556, 612, 640, 683, 730, 750, 803, 829, 838, 842, 881, 896, 945, 966, 983, 988, 999, 1018, 1034, 1062, 1091, 1119, 1122, 1124, 1134, 1144, 1167, 1186, 1201, 1206, 1225, 1227, 1260, 1290, 1302, 1328, 1340, 1407, 1416, 1443, 1475, 1478, 1499, 1512, 1515, 1528, 1531, 1611, 1642, 1696, 2985, 2993, 3045, 3050, 3137, 3141, 3142, 3146, 3165, 3191, 3193, 3211, 3212, 3228, 3241
Zero-point energy: 6.751 eV
Entropy at 298.15 K (vibrations below 60 cm^-1 counted as 60): 518.2 J/(mol K)
Rotational constants (GHz): 1.269, 0.220, 0.197

30
COC/C=C(/c1ccc(Cl)cc1)C1CC1
C -0.4977 1.0902 0.9944
C -1.7104 1.7369 0.3816
C 1.9463 1.7100 -3.4638
H -1.9151 2.7689 0.6224
H 1.7236 -0.2627 -4.2674
C 0.3055 0.1440 0.1604
H 1.1407 -1.7544 -0.1240
C -1.4059 -3.3796 2.6027
H 1.0507 2.6868 -0.3653
H -0.2740 -1.0242 2.5088
H -2.1877 1.0423 2.4383
H -1.7577 -2.7059 3.3906
H 0.7506 -1.1733 -2.1894
C 1.0506 -0.1354 -2.2268
C 0.0683 -1.7683 1.7848
H 0.8910 -2.3312 2.2435
H -1.9569 1.4447 -0.6288
C 0.5455 -1.1249 0.5264
H -2.2217 -4.0266 2.2947
H -2.2340 -0.2709 1.1717
C 0.8613 0.6791 -1.1062
H 0.0731 1.7153 1.6709
C 1.2079 2.0290 -1.2085
H 2.0363 3.5888 -2.4398
C 1.5898 0.3696 -3.4022
C 1.7587 2.5472 -2.3736
Cl 2.6170 2.3495 -4.9266
C -1.8757 0.7061 1.4605
H -0.5923 -3.9912 3.0047
O -0.9877 -2.6599 1.4659